## Enthalpies of isomers, calculated (gas phase, 298.15 K)

### C7H8O2S (±1.9 kJ/mol)

isomer	relative enthalpy (kJ/mol)
C#C/C=C/C(=O)OCSC	136
C#CCC(=S)COC(C)=O	125
C#CCCC(=S)OC(C)=O	113
C#C[C@@H]1C(=O)OC[C@H]1SC	94
COC(=S)Cc1ccco1	40
c1csc([C@@H]2COCO2)c1	23
CSc1cocc1C(C)=O	3
O=C(CS)Cc1ccco1	0

### C19H28OS (±4 kJ/mol)

isomer	relative enthalpy (kJ/mol)
O[C@@H](c1ccccc1)[C@@H]1CCC[C@H]2CCCCS[C@H]2CC1	27
CC(C)(C)[C@@H]1CCC[C@@H]2[C@@H](CSc3ccccc3)CO[C@@H]21	0

### C6H13NO (±0.8 kJ/mol)

isomer	relative enthalpy (kJ/mol)
CC(C)(C)[C@@H]1O[C@@H]1N	14
CC(C)(C)[C@@H]1O[C@H]1N	0

### C4H6FNO2 (±1.5 kJ/mol)

isomer	relative enthalpy (kJ/mol)
CCC(=O)O/N=C\F	175
O=C[C@@H]1CN[C@@H](F)O1	77
CC(=O)OC/N=C\F	45
N/C(O)=C/C(=O)CF	1
NC(=O)[C@@H](F)CC=O	0

### C6H9FO3 (±0.8 kJ/mol)

isomer	relative enthalpy (kJ/mol)
COC(=O)[C@@H]1OCC[C@@H]1F	2
COC(=O)[C@@H]1OCC[C@H]1F	0

### C11H17Cl2N3O (±1.1 kJ/mol)

isomer	relative enthalpy (kJ/mol)
C#C[C@@]1(Cl)[C@@H]2C[C@@H](CN)C[C@@]2(NO)CN[C@@H]1Cl	28
C#C[C@@]1(Cl)[C@@H](Cl)NC[C@@]2(NO)C[C@H](CN)C[C@@H]21	12
C#C[C@@]1(Cl)[C@@H]2C[C@H](CN)C[C@]2(NO)CN[C@@H]1Cl	11
C#C[C@@]1(Cl)[C@@H](Cl)NC[C@]2(NO)C[C@@H](CN)C[C@@H]21	0

### C3H6ClNO (±0.7 kJ/mol)

isomer	relative enthalpy (kJ/mol)
C/[N+]([O-])=C\CCl	16
C/[N+]([O-])=C/CCl	0

### C7H13NO2 (±0.8 kJ/mol)

isomer	relative enthalpy (kJ/mol)
CN(C)/C=C\[C@@H](O)[C@@H]1CO1	18
CN(C)/C=C\[C@@H](O)[C@H]1CO1	13
CN(C)/C=C/[C@@H](O)[C@H]1CO1	3
CN(C)/C=C/[C@@H](O)[C@@H]1CO1	0